# Tautomers, calculated (gas phase, 298.15 K, ±0.4 to 0.8 kcal/mol)

| tautomer A | tautomer B | ΔH (A to B) (kcal/mol) | ΔG (A to B) (kcal/mol) | B at equilibrium (%) |
| --- | --- | --- | --- | --- |
| O=S(=O)(Nc1cnccn1)c1ccccc1C(F)F | O=S(=O)(N=c1cncc[nH]1)c1ccccc1C(F)F | 4.9 | 5.0 | <1 |
| C#Cc1cc(S)on1 | C#CC1=NOC(=S)C1 | 6.8 | 7.7 | <1 |
| C#Cc1cc(S)on1 | C#Cc1cc(=S)o[nH]1 | 9.4 | 10.5 | <1 |